Isomers, computed (isolated molecules, 298.15 K)

C13H16 (±0.2 kcal/mol):

isomer	ΔH relative to the lowest isomer listed (kcal/mol)
CC#C/C=C/C=C\C=C/C1CCC1	2.9
CC#C/C=C/C=C\C=C\C1CCC1	1.4
CC#C/C=C/C=C/C=C\C1CCC1	1.3
CC#C/C=C/C=C/C=C/C1CCC1	0.0

C8H15N7O4 (±0.3 kcal/mol):

isomer	ΔH relative to the lowest isomer listed (kcal/mol)
COC(=O)NNCCO/N=C(/C)n1nnnc1OC	0.6
COC(=O)NNCCO/N=C(\C)n1nnnc1OC	0.0

C14H25NO5S (±0.9 kcal/mol):

isomer	ΔH relative to the lowest isomer listed (kcal/mol)
CC(C)(C)[C@H]1CC[C@H]2C[C@@H]([N+](=O)[O-])[C@H](CS(C)(=O)=O)O[C@@H]21	70.4
COC(=O)[C@H]1CC[C@@H](S(=O)(=O)NC2CCCCC2)[C@@H]1CO	0.0

C5H10OS (±0.3 kcal/mol):

isomer	ΔH relative to the lowest isomer listed (kcal/mol)
CO[C@H]1CC[C@@H]1S	26.6
C[C@H](C=O)CCS	3.7
CSCCC(C)=O	0.0

C8H14O2 (±0.2 kcal/mol):

isomer	ΔH relative to the lowest isomer listed (kcal/mol)
O=C[C@H]1CCC[C@@H](CO)C1	0.1
O=C[C@H]1CCC[C@H](CO)C1	0.0

C7H10O2S (±0.5 kcal/mol):

isomer	ΔH relative to the lowest isomer listed (kcal/mol)
C=C/C=C(\S)C(=O)COC	29.1
C=C/C=C(/OC)C(=O)SC	22.4
C=C/C=C(\SC)C(=O)CO	20.1
CSC(=O)CC(=O)C1CC1	7.2
O=C(S)CCC(=O)C1CC1	4.9
C=CCC(=O)CC(=O)SC	4.4
C=CC(=O)CCC(=O)SC	0.8
C=C(C)C(=O)CC(=O)SC	0.0

C12H17N7OS (±0.3 kcal/mol):

isomer	ΔH relative to the lowest isomer listed (kcal/mol)
C#C[C@H](NC)C(=O)N[C@@H]1CS[C@@H](NN)c2nnc(C)nc21	1.5
C#C[C@H](NC)C(=O)N[C@H]1CS[C@@H](NN)c2nnc(C)nc21	1.2
C#C[C@H](NC)C(=O)N[C@H]1CS[C@H](NN)c2nnc(C)nc21	1.0
C#C[C@H](NC)C(=O)N[C@@H]1CS[C@H](NN)c2nnc(C)nc21	0.0

C11H13NO4 (±0.3 kcal/mol):

isomer	ΔH relative to the lowest isomer listed (kcal/mol)
COc1ccc(/C(CCC(=O)O)=N\O)cc1	1.6
COc1ccc(/C(CCC(=O)O)=N/O)cc1	0.0